# Enthalpies of isomers (computed, isolated molecules, 298.15 K, machine-learned potential, ±0.2 kcal/mol)

## C10H14N2O2S

| isomer | ΔH relative to the lowest isomer listed (kcal/mol) |
| --- | --- |
| C/N=C(\Cc1ccc(N)cc1)S(C)(=O)=O | 0.0 |
| C/N=C(/Cc1ccc(N)cc1)S(C)(=O)=O | 2.5 |

## C12H20O

| isomer | ΔH relative to the lowest isomer listed (kcal/mol) |
| --- | --- |
| CC(C)(C)/C=C/C(=O)CC1CCC1 | 0.0 |
| CC(C)(C)/C=C\C(=O)CC1CCC1 | 5.3 |

## C10H19F2NO3

| isomer | ΔH relative to the lowest isomer listed (kcal/mol) |
| --- | --- |
| N[C@@H](CCO)O[C@]1(CO)CCC[C@@H]1C(F)F | 0.0 |
| N[C@@H](CCO)O[C@@]1(CO)CCC[C@@H]1C(F)F | 1.3 |
| N[C@@H](CCO)O[C@@]1(CO)CCC[C@H]1C(F)F | 2.0 |
| N[C@@H](CCO)O[C@]1(CO)CCC[C@H]1C(F)F | 2.0 |

## C5H9N3

| isomer | ΔH relative to the lowest isomer listed (kcal/mol) |
| --- | --- |
| CCC/C=C\N=[N+]=[N-] | 0.0 |
| CCC/C=C/N=[N+]=[N-] | 0.4 |